Isomers of C6H9NOS, computed (gas phase, 298.15 K, ±1.7 kJ/mol)

isomer	ΔH relative to the lowest isomer listed (kJ/mol)
C#CC/C=N/C[S@](C)=O	260
CS/N=C/C=C/[C@H]1CO1	197
C#CCN(C)C(=O)CS	134
C[S@](=O)/C=C/CCC#N	107
C/C(=C\CC#N)[S@](C)=O	105
CC(=O)NCC#CCS	94
CC(=O)C/C=C/C=N/S	81
C=C[C@H](S)N/C=C\C=O	81
CSCC#CCC(N)=O	67
CS/C=C\[C@H](O)CC#N	51
CS/C=C(\O)CCC#N	15
CC(=O)N/C=C/C=C\S	0